A molecule relaxed and distorted: calculated positions (Å); atoms in the order of the SMILES, hydrogens last

O=C(O)Cc1cc(B(O)O)[nH]n1

Relaxed:
atom,x (Å),y (Å),z (Å)
O1,-3.279,1.450,1.675
C2,-2.720,1.167,0.651
O3,-3.116,0.136,-0.130
C4,-1.531,1.881,0.066
C5,-0.290,1.045,0.104
C6,-0.038,-0.214,-0.473
C7,1.270,-0.522,-0.135
B8,2.195,-1.733,-0.424
O9,1.811,-2.825,-1.141
O10,3.457,-1.679,0.081
N11,1.700,0.539,0.594
N12,0.782,1.494,0.757
H13,-3.864,-0.272,0.325
H14,-1.773,2.147,-0.964
H15,-1.364,2.787,0.640
H16,-0.728,-0.809,-1.046
H17,0.908,-2.779,-1.455
H18,3.972,-2.460,-0.135
H19,2.610,0.648,1.005

8.8 kcal/mol higher:
atom,x (Å),y (Å),z (Å)
O1,-3.279,1.450,1.675
C2,-2.720,1.167,0.651
O3,-3.116,0.136,-0.130
C4,-1.531,1.881,0.066
C5,-0.290,1.045,0.104
C6,-0.038,-0.214,-0.473
C7,1.270,-0.522,-0.135
B8,2.195,-1.733,-0.424
O9,1.811,-2.825,-1.141
O10,3.457,-1.679,0.081
N11,1.700,0.539,0.594
N12,0.889,1.539,0.823
H13,-3.864,-0.272,0.325
H14,-1.773,2.147,-0.964
H15,-1.364,2.787,0.640
H16,-0.728,-0.809,-1.046
H17,0.908,-2.779,-1.455
H18,3.972,-2.460,-0.135
H19,2.610,0.648,1.005